## Enthalpies of isomers of C12H16N2O, calculated (gas phase, 298.15 K, ±0.7 kcal/mol)

isomer                          enthalpy above the lowest of these (kcal/mol)
C=C[C@@H](OC/C=C\N)c1ccc(N)cc1  40.5
NC(=O)[C@@H]1CCN(Cc2ccccc2)C1   0.0
CC(=O)NCNc1cccc(C2CC2)c1        16.6